# Isomers, computed (gas phase, 298.15 K)

## C17H18FN3O3 (±0.015 eV)

isomer	enthalpy above the lowest of these (eV)
C=C[C@](O/C=N\c1ccccc1)(c1cnon1)[C@H]1C[C@@H](OC)[C@@H]1F	0.000
C=C[C@](O/C=N\c1ccccc1)(c1cnon1)[C@H]1C[C@H](OC)[C@H]1F	0.059
C=C[C@](O/C=N\c1ccccc1)(c1cnon1)[C@H]1C[C@H](OC)[C@@H]1F	0.067
C=C[C@](O/C=N\c1ccccc1)(c1cnon1)[C@H]1C[C@@H](OC)[C@H]1F	0.201

## C12H15BrN2O (±0.03 eV)

isomer	enthalpy above the lowest of these (eV)
O=C(Nc1cccc(Br)n1)C1CCCCC1	0.000
O=C(/C=C/[C@H]1N[C@@H]1C#CBr)NC1CCCC1	4.132

## C11H9F3N2O3 (±0.04 eV)

isomer	enthalpy above the lowest of these (eV)
FC(F)(F)O[C@H](Oc1cccnc1)Oc1cc[nH]c1	0.000
CCOc1ccc(/C(=N\O)C(F)(F)F)c2oncc12	2.066

## C11H15F (±0.02 eV)

isomer	enthalpy above the lowest of these (eV)
CC(C)(F)CCc1ccccc1	0.000
C[C@H](F)CCCc1ccccc1	0.176
CC(C)(CF)Cc1ccccc1	0.192
CCC(C)(C)c1ccc(F)cc1	0.244
C[C@H](CCF)Cc1ccccc1	0.340
C[C@H](CF)CCc1ccccc1	0.344
FC/C=C/C=C/C=C/C1CCC1	2.678
C#CC[C@H](C=C)C[C@@H](C=C)CF	3.430

## C4H11NSSi (±0.014 eV)

isomer	enthalpy above the lowest of these (eV)
CN(C)C(=S)C[SiH3]	0.000
C/N=C(\C[SiH3])SC	0.137
C/N=C(\[SiH3])CSC	0.508

## C6H9ClO3S (±0.009 eV)

isomer	enthalpy above the lowest of these (eV)
C=C(CO/C=C\Cl)S(C)(=O)=O	0.000
C=C(CO/C=C/Cl)S(C)(=O)=O	0.048

## C4H7NO2 (±0.007 eV)

isomer	enthalpy above the lowest of these (eV)
NC[C@H]1O[C@@H]1C=O	0.000
NC[C@H]1O[C@H]1C=O	0.072

## C4H7NO3 (±0.008 eV)

isomer	enthalpy above the lowest of these (eV)
C/C(CC(=O)O)=N\O	0.000
C/C(CC(=O)O)=N/O	0.021